Enthalpies of homolysis of CC(C)C1CC(=O)N(C#N)C1, calculated (isolated molecules, 298.15 K, ±2 kJ/mol)

| bond | radicals formed | enthalpy of homolysis (kJ/mol) |
| --- | --- | --- |
| C-C | C[CH]C (isopropyl radical) + N#CN1C[CH]CC1=O | 364.6 |
| C-C | [CH3] (methyl radical) + C[CH]C1CC(=O)N(C#N)C1 | 372.5 |
| C-H | CC(C)C1[CH]C(=O)N(C#N)C1 + [H] (hydrogen atom) | 398.5 |
| C-H | CC(C)C1[CH]N(C#N)C(=O)C1 + [H] (hydrogen atom) | 401.2 |
| C-H | CC(C)[C]1CC(=O)N(C#N)C1 + [H] (hydrogen atom) | 407.3 |
| C-H | C[C](C)C1CC(=O)N(C#N)C1 + [H] (hydrogen atom) | 409.7 |
| C-H | [CH2]C(C)C1CC(=O)N(C#N)C1 + [H] (hydrogen atom) | 427.7 |
| C-N | CC(C)C1C[N]C(=O)C1 + [C]#N | 489.1 |